**Tautomers (computed, isolated molecules, 298.15 K, ±2 kJ/mol)**

tautomer A: tautomer B | ΔH (A to B) (kJ/mol) | ΔG (A to B) (kJ/mol)
CC(=O)NCc1ccc(C)cc1: C=C(O)NCc1ccc(C)cc1 | 102.4 | 105.1
CC(=O)NCc1ccc(C)cc1: CC(O)=NCc1ccc(C)cc1 | 56.6 | 57.9
CC(=O)NCc1ccc(Cl)cc1: CC(O)=NCc1ccc(Cl)cc1 | 60.9 | 63.9
CC(=O)NCc1ccc(Cl)cc1: C=C(O)NCc1ccc(Cl)cc1 | 102.6 | 106.3
CC(=O)NCc1ccc(F)cc1: CC(O)=NCc1ccc(F)cc1 | 56.7 | 58.4
CC(=O)NCc1ccc(F)cc1: C=C(O)NCc1ccc(F)cc1 | 103.1 | 105.7